Conformers of CO[C@H]1C=CCC[C@H]1c1ccc(F)cc1, computed (gas phase, atoms numbered as in the SMILES, hydrogens last, from a machine-learned potential, ±0.4 kJ/mol):

| conformer | shape | energy above the lowest (kJ/mol) |
| --- | --- | --- |
| 1 | C1-O2-C3-C4 131°; C7-C8-C9-C10 -143° | 0.0 |
| 2 | C1-O2-C3-C4 173°; C7-C8-C9-C10 95° | 1.7 |
| 3 | C1-O2-C3-C4 80°; C7-C8-C9-C10 -77° | 8.3 |